**Enthalpies of isomers (computed, gas phase, 298.15 K)**

**C6H11NS (±0.18 kcal/mol)**

isomer: relative enthalpy (kcal/mol)
C=CC[N@]1C[C@H]1SC: 0.0
C=CC[N@]1C[C@@H]1SC: 0.6

**C5H11NO4 (±0.2 kcal/mol)**

NC[C@H](O)[C@@H](O)CC(=O)O: 0.0
NC[C@H](O)[C@H](O)CC(=O)O: 0.0

**C8H13NO3S (±0.2 kcal/mol)**

C=C[C@H](N/C=C\OC(C)=O)[S@@](C)=O: 0.0
C=C[C@H](N/C=C\OC(C)=O)[S@](C)=O: 0.4
C=C[C@H](N/C=C/OC(C)=O)[S@@](C)=O: 1.3
C=C[C@H](N/C=C/OC(C)=O)[S@](C)=O: 2.0

**C4H7NO2 (±0.17 kcal/mol)**

N/C=C\[C@H](O)C=O: 0.0
N/C=C/[C@H](O)C=O: 0.4

**C8H6F3NO3 (±0.7 kcal/mol)**

COC(=O)c1ccc(OC(F)(F)F)nc1: 0.0
O=C(COC(F)(F)F)/N=C/c1ccco1: 31.6
O=C(O)N(Oc1ccccc1)C(F)(F)F: 34.9
COC(=O)[C@]1(C(F)(F)F)Cc2ocnc21: 59.5
O=C(Cc1ccco1)O/N=C/C(F)(F)F: 60.6
O=[N+]([O-])COc1cccc(C(F)(F)F)c1: 74.4

**C7H11BN4O5 (±0.7 kcal/mol)**

C=C(OC)c1nc([C@H](N)B(O)OC(=O)O)n[nH]1: 0.0
COC(=O)c1nnc(NN)c(B(O)O)c1CO: 25.2

**C10H13N7O3S2 (±0.3 kcal/mol)**

CS[C@H]1c2cc[nH]c2[C@@H](NC(=O)n2cnnn2)[C@@H]1S(N)(=O)=O: 0.0
CS[C@H]1c2cc[nH]c2[C@@H](NC(=O)n2cnnn2)[C@H]1S(N)(=O)=O: 0.1
CS[C@H]1c2cc[nH]c2[C@H](NC(=O)n2cnnn2)[C@@H]1S(N)(=O)=O: 1.7
CS[C@H]1c2cc[nH]c2[C@H](NC(=O)n2cnnn2)[C@H]1S(N)(=O)=O: 2.3

**C5H8N2O (±0.18 kcal/mol)**

C/N=C(/CO)CC#N: 0.0
C/N=C(\CO)CC#N: 1.5